Acidities, computed (gas phase, 298.15 K, machine-learned potential, ±2 kJ/mol)

C=CC(OC(=O)CC=O)C(=O)OC:

ion formed: atom, deprotonation enthalpy (kJ/mol)
- C=CC(OC(=O)[CH-]C=O)C(=O)OC: C, 1401
- C=C[C-](OC(=O)CC=O)C(=O)OC: C, 1451

CC(=O)C(N)C(=O)NCS(C)(=O)=O:

- CC(=O)[C-](N)C(=O)NCS(C)(=O)=O: C, 1397
- CC(=O)C(N)C(=O)[N-]CS(C)(=O)=O: N, 1432
- [CH2-]C(=O)C(N)C(=O)NCS(C)(=O)=O: C, 1440
- [CH2-]S(=O)(=O)CNC(=O)C(N)C(C)=O: C, 1497
- CC(=O)C(N)C(=O)N[CH-]S(C)(=O)=O: C, 1502

Cc1cc(C2CC2)c(S(C)(=O)=O)o1:

- [CH2-]S(=O)(=O)c1oc(C)cc1C1CC1: C, 1520

Clc1snc2c1CCC2CNc1cccc2ncccc12:

- Clc1snc2c1CCC2C[N-]c1cccc2ncccc12: N, 1456

NCC1CCC(C(=O)Nc2cnc(C(F)(F)F)nc2)C1:

- NCC1CCC(C(=O)[N-]c2cnc(C(F)(F)F)nc2)C1: N, 1382
- NCC1CC[C-](C(=O)Nc2cnc(C(F)(F)F)nc2)C1: C, 1484

O=C(O)C(F)Cc1ccccc1:

- O=C([O-])C(F)Cc1ccccc1: O, 1405
- O=C(O)[C-](F)Cc1ccccc1: C, 1523

O=C1CC(Cl)CCN1S:

- O=C1CC(Cl)CCN1[S-]: S, 1411